Computed tautomers (gas phase, 298.15 K, machine-learned potential, ±0.5 kcal/mol):

{"tautomer_a": "COCOC(=O)CCc1ccccc1", "tautomer_b": "COCOC(O)=CCc1ccccc1", "delta_h_a_to_b_kcal_per_mol": 25.3, "delta_g_a_to_b_kcal_per_mol": 25.2, "b_at_equilibrium": "<1"}
{"tautomer_a": "COCOC(=O)CF", "tautomer_b": "COCOC(O)=CF", "delta_h_a_to_b_kcal_per_mol": 26.6, "delta_g_a_to_b_kcal_per_mol": 26.7, "b_at_equilibrium": "<1"}
{"tautomer_a": "COCOC(=O)CN(C)C", "tautomer_b": "COCOC(O)=CN(C)C", "delta_h_a_to_b_kcal_per_mol": 19.7, "delta_g_a_to_b_kcal_per_mol": 19.5, "b_at_equilibrium": "<1"}
{"tautomer_a": "COCOC(=O)CNC(C)=O", "tautomer_b": "COCOC(=O)CN=C(C)O", "delta_h_a_to_b_kcal_per_mol": 13.8, "delta_g_a_to_b_kcal_per_mol": 15.7, "b_at_equilibrium": "<1"}
{"tautomer_a": "COCOC(=O)CNC(C)=O", "tautomer_b": "C=C(O)NCC(=O)OCOC", "delta_h_a_to_b_kcal_per_mol": 25.4, "delta_g_a_to_b_kcal_per_mol": 26.1, "b_at_equilibrium": "<1"}
{"tautomer_a": "COCOC(=O)CNC(C)=O", "tautomer_b": "COCOC(O)=CNC(C)=O", "delta_h_a_to_b_kcal_per_mol": 19.8, "delta_g_a_to_b_kcal_per_mol": 21.3, "b_at_equilibrium": "<1"}
{"tautomer_a": "COCOC(=O)CNC(C)=O", "tautomer_b": "C=C(O)NC=C(O)OCOC", "delta_h_a_to_b_kcal_per_mol": 49.2, "delta_g_a_to_b_kcal_per_mol": 49.9, "b_at_equilibrium": "<1"}
{"tautomer_a": "COCOC(=O)CO", "tautomer_b": "COCOC(O)C=O", "delta_h_a_to_b_kcal_per_mol": 17.7, "delta_g_a_to_b_kcal_per_mol": 18.0, "b_at_equilibrium": "<1"}
{"tautomer_a": "COCOC(=O)CO", "tautomer_b": "COCOC(O)=CO", "delta_h_a_to_b_kcal_per_mol": 24.6, "delta_g_a_to_b_kcal_per_mol": 25.0, "b_at_equilibrium": "<1"}
{"tautomer_a": "COCOC(=O)COC(C)=O", "tautomer_b": "C=C(O)OCC(=O)OCOC", "delta_h_a_to_b_kcal_per_mol": 26.9, "delta_g_a_to_b_kcal_per_mol": 27.6, "b_at_equilibrium": "<1"}
{"tautomer_a": "COCOC(=O)COC(C)=O", "tautomer_b": "C=C(O)OC=C(O)OCOC", "delta_h_a_to_b_kcal_per_mol": 50.5, "delta_g_a_to_b_kcal_per_mol": 50.5, "b_at_equilibrium": "<1"}
{"tautomer_a": "COCOC(=O)COC(C)=O", "tautomer_b": "COCOC(O)=COC(C)=O", "delta_h_a_to_b_kcal_per_mol": 26.8, "delta_g_a_to_b_kcal_per_mol": 25.9, "b_at_equilibrium": "<1"}
{"tautomer_a": "COCOC(=O)CS", "tautomer_b": "COCOC(O)=CS", "delta_h_a_to_b_kcal_per_mol": 18.6, "delta_g_a_to_b_kcal_per_mol": 19.4, "b_at_equilibrium": "<1"}
{"tautomer_a": "COCOC(=O)CS", "tautomer_b": "COCOC(O)C=S", "delta_h_a_to_b_kcal_per_mol": 25.4, "delta_g_a_to_b_kcal_per_mol": 26.6, "b_at_equilibrium": "<1"}
{"tautomer_a": "COCOC(=O)CS(C)(=O)=O", "tautomer_b": "COCOC(O)=CS(C)(=O)=O", "delta_h_a_to_b_kcal_per_mol": 15.1, "delta_g_a_to_b_kcal_per_mol": 15.4, "b_at_equilibrium": "<1"}